Geometry, computed (isolated molecules, Å, at the energy minimum):

C1CN[C@@H]2[C@@H](C1)CN[C@@H]1CCOCS[C@@H]21, C11H20N2OS

35
C1CN[C@@H]2[C@@H](C1)CN[C@@H]1CCOCS[C@@H]21 C11H20N2OS
H 2.36 -0.66 -1.22
N 0.16 1.44 1.56
C 1.29 2.24 2.03
H -3.62 -1.64 2.02
H -2.79 -1.08 -1.37
H 0.70 -2.13 -0.29
H -3.25 -2.73 -1.78
H -0.98 -2.90 -2.15
H 0.39 1.65 -1.01
S -1.31 -1.30 1.75
H -1.14 -3.46 -0.50
H 0.92 2.98 2.74
H 2.04 1.62 2.54
H -0.33 1.03 2.35
C 1.95 2.93 0.84
C 2.36 1.90 -0.21
H 2.76 2.40 -1.10
H 3.16 1.27 0.19
O -3.29 -2.35 0.18
C 1.18 1.02 -0.59
C 0.59 0.38 0.67
H -1.35 0.11 -0.15
H -3.29 -0.39 0.80
C -2.67 -2.13 -1.08
C -1.21 -2.58 -1.13
H 1.90 0.42 -2.53
N 0.44 -0.95 -1.94
H -0.28 -0.43 -2.42
C -0.12 -1.57 -0.74
H 2.82 3.50 1.18
C -0.57 -0.52 0.28
C 1.54 -0.05 -1.61
H 1.38 -0.24 1.13
H 1.24 3.63 0.41
C -3.02 -1.39 1.15

Rotational constants (GHz): 0.990, 0.389, 0.301

C1CN[C@@H]2[C@@H](C1)CN[C@@H]1CCOCS[C@H]21, C11H20N2OS

35
C1CN[C@@H]2[C@@H](C1)CN[C@@H]1CCOCS[C@H]21 C11H20N2OS
O 1.25 2.07 -2.89
H -0.22 1.20 -4.08
C -1.31 -1.74 2.06
C 0.66 0.21 -0.63
C 0.14 -3.28 0.72
H 0.20 -4.23 0.21
H 1.41 1.37 0.98
H -1.99 -3.25 0.68
H 0.90 3.98 -2.35
H -1.32 -3.90 2.17
C 0.49 0.95 -3.28
H 1.13 -2.35 -0.81
H 1.21 0.23 -3.66
C 0.62 2.98 -2.00
C 0.68 1.54 0.16
H 0.93 3.65 0.01
H 2.25 2.72 -0.69
H -0.29 0.71 2.54
C 0.32 -0.90 0.36
H 1.09 -0.86 1.15
H 0.94 -3.25 1.48
H -2.29 -1.60 2.51
H 1.65 0.03 -1.06
C -1.02 -0.64 1.05
C -1.00 0.74 1.70
H -0.68 2.67 1.16
H -1.98 0.97 2.11
C -1.20 -3.12 1.42
H -1.80 -0.65 0.27
S -0.54 0.22 -2.00
N -0.65 1.76 0.72
N 0.29 -2.21 -0.26
H -0.58 -1.66 2.88
C 1.16 2.77 -0.60
H -0.47 2.89 -2.03

Rotational constants (GHz): 1.071, 0.394, 0.327

C1CN[C@@H]2[C@@H](C1)CN[C@H]1CCOCS[C@H]21, C11H20N2OS

35
C1CN[C@@H]2[C@@H](C1)CN[C@H]1CCOCS[C@H]21 C11H20N2OS
H -1.97 -2.37 -3.32
C 1.10 2.57 1.17
O -2.00 -3.22 -1.52
C -0.42 0.64 1.94
N 1.40 1.07 -1.29
C 1.83 2.47 -1.24
H -1.52 -0.30 -0.47
H 1.03 3.14 -1.58
H 1.16 0.84 -2.24
H 0.10 -3.42 -0.17
C -0.45 -0.49 -0.56
C 0.67 1.12 1.01
C 2.23 2.87 0.18
H 2.68 2.60 -1.91
S -0.24 -1.24 -2.19
H -0.54 -3.29 1.45
C -0.07 -1.41 0.59
H 0.25 3.23 0.97
C -1.85 -2.07 -2.28
H -2.62 -1.33 -2.02
C 0.24 0.89 -0.44
H 1.03 -1.46 0.64
H -0.29 -1.29 2.61
C -0.58 -2.84 0.46
H 1.43 2.77 2.19
H 3.11 2.30 0.47
N -0.66 -0.81 1.80
H -0.53 1.65 -0.67
H 2.49 3.92 0.20
C -1.98 -3.02 -0.11
H -2.43 -3.92 0.30
H 1.56 0.50 1.18
H -0.17 0.87 2.98
H -1.35 1.19 1.72
H -2.63 -2.17 0.16

Rotational constants (GHz): 1.043, 0.385, 0.303

c1ncc2c(n1)CCNCCC2, C9H13N3

25
c1ncc2c(n1)CCNCCC2 C9H13N3
C 0.46 1.70 0.61
N 1.64 1.26 -1.44
H -1.52 -0.22 -0.85
H 0.93 -2.22 1.30
C -1.87 -0.48 0.16
C 1.72 -1.42 -1.11
H -1.54 -2.05 1.59
H 0.40 -0.65 1.89
H -1.31 2.02 -0.56
H 0.90 2.67 0.39
H 2.64 0.87 -3.19
C 2.20 0.42 -2.31
C -1.06 -1.66 0.69
H 0.70 1.44 1.64
H -2.91 -0.80 0.06
H 1.78 -2.49 -1.00
C 1.09 -0.66 -0.14
C -1.06 1.83 0.49
N 2.29 -0.90 -2.20
C 1.08 0.73 -0.35
H -1.36 2.71 1.06
N -1.79 0.69 1.03
H -1.08 -2.46 -0.06
C 0.39 -1.31 1.02
H -2.72 0.99 1.28

Rotational constants (GHz): 1.600, 0.841, 0.640

CS(=O)(=O)CSCc1cccs1, C7H10O2S3

22
CS(=O)(=O)CSCc1cccs1 C7H10O2S3
H 2.12 0.01 -0.54
C -0.17 -1.68 -0.59
H -0.62 -0.01 4.24
H -0.59 1.09 -0.16
O 0.00 2.06 2.39
S -0.20 0.68 2.08
H 2.71 1.41 -2.71
C 1.87 0.73 -2.63
H 0.97 0.95 -4.63
O 0.93 -0.18 1.90
S -0.24 -0.60 -3.19
C -1.20 0.62 0.61
C 0.98 0.51 -3.64
H 0.53 -1.84 0.22
H -2.08 1.22 0.78
S -1.73 -1.02 0.10
C -1.23 -0.03 3.33
H -0.47 -2.65 -1.00
C 1.56 -0.02 -1.46
C 0.45 -0.80 -1.62
H -2.11 0.59 3.46
H -1.49 -1.04 3.06

Rotational constants (GHz): 1.279, 0.395, 0.342

c1nsc2c1C[C@@H]1CCN[C@@H]21, C8H10N2S

21
c1nsc2c1C[C@@H]1CCN[C@@H]21 C8H10N2S
H 1.16 2.70 1.52
S 0.69 -3.02 0.96
C 0.62 -0.03 0.58
C -0.26 -1.62 -0.89
H -0.50 2.53 2.07
H 0.22 0.02 -2.22
C -0.51 0.58 -0.24
H 0.59 2.38 -0.73
H 1.33 0.61 2.40
C 0.35 -1.49 0.34
N 0.04 -3.85 -0.31
H -0.87 -3.39 -2.11
C -0.41 -2.99 -1.22
H -1.52 -0.23 -2.02
N 0.49 0.68 1.84
H -1.41 0.35 0.33
C -0.21 2.06 -0.06
H 1.58 0.19 0.08
H -1.07 2.70 -0.23
C 0.26 2.10 1.42
C -0.56 -0.27 -1.51

Rotational constants (GHz): 2.334, 0.719, 0.565